**Calculated molecules in contact (gas phase, best geometry found, against the relaxed molecules far apart, ±0.1 kcal/mol)**

pair,energy gained on contact (kcal/mol)
O=S=O with O=S=O,2.7
O=CCC(=O)[SiH3] with CS,5.2